**Computed conformers (gas phase, atoms numbered as in the SMILES, hydrogens last, machine-learned potential, ±0.4 kJ/mol)**

C=CC/C=C\CO[C@@H](C=C)N(C)C:

| conformer | shape | energy above the lowest (kJ/mol) |
| --- | --- | --- |
| 1 | C1-C2-C3-C4 115°; C2-C3-C4-C5 120°; C4-C5-C6-O7 -114°; C5-C6-O7-C8 74°; C6-O7-C8-C9 86° | 0.00 |
| 2 | C1-C2-C3-C4 116°; C2-C3-C4-C5 110°; C4-C5-C6-O7 111°; C5-C6-O7-C8 -69°; C6-O7-C8-C9 171° | 0.71 |
| 3 | C1-C2-C3-C4 10°; C2-C3-C4-C5 -106°; C4-C5-C6-O7 -124°; C5-C6-O7-C8 -180°; C6-O7-C8-C9 169° | 4.27 |
| 4 | C1-C2-C3-C4 -116°; C2-C3-C4-C5 -112°; C4-C5-C6-O7 -112°; C5-C6-O7-C8 -173°; C6-O7-C8-C9 88° | 4.70 |
| 5 | C1-C2-C3-C4 -10°; C2-C3-C4-C5 102°; C4-C5-C6-O7 -9°; C5-C6-O7-C8 -170°; C6-O7-C8-C9 83° | 5.24 |

C=CC/C=C/CO[C@@H](C=C)OC(C)=O:

| conformer | shape | energy above the lowest (kJ/mol) |
| --- | --- | --- |
| 1 | C1-C2-C3-C4 -3°; C2-C3-C4-C5 121°; C4-C5-C6-O7 119°; C5-C6-O7-C8 -72°; C6-O7-C8-C9 162° | 0.00 |
| 2 | C1-C2-C3-C4 -6°; C2-C3-C4-C5 120°; C4-C5-C6-O7 117°; C5-C6-O7-C8 -69°; C6-O7-C8-C9 167° | 1.26 |
| 3 | C1-C2-C3-C4 -117°; C2-C3-C4-C5 -120°; C4-C5-C6-O7 -125°; C5-C6-O7-C8 -168°; C6-O7-C8-C9 168° | 5.97 |
| 4 | C1-C2-C3-C4 -117°; C2-C3-C4-C5 11°; C4-C5-C6-O7 1°; C5-C6-O7-C8 -174°; C6-O7-C8-C9 171° | 6.79 |
| 5 | C1-C2-C3-C4 117°; C2-C3-C4-C5 -11°; C4-C5-C6-O7 2°; C5-C6-O7-C8 -174°; C6-O7-C8-C9 171° | 7.18 |

C=CC/C=C\CO[C@@H](C=C)OC(C)=O:

| conformer | shape | energy above the lowest (kJ/mol) |
| --- | --- | --- |
| 1 | C1-C2-C3-C4 116°; C2-C3-C4-C5 120°; C4-C5-C6-O7 110°; C5-C6-O7-C8 -66°; C6-O7-C8-C9 173° | 0.00 |
| 2 | C1-C2-C3-C4 117°; C2-C3-C4-C5 116°; C4-C5-C6-O7 128°; C5-C6-O7-C8 -73°; C6-O7-C8-C9 162° | 3.98 |
| 3 | C1-C2-C3-C4 116°; C2-C3-C4-C5 112°; C4-C5-C6-O7 126°; C5-C6-O7-C8 -179°; C6-O7-C8-C9 171° | 7.06 |
| 4 | C1-C2-C3-C4 13°; C2-C3-C4-C5 -104°; C4-C5-C6-O7 129°; C5-C6-O7-C8 -174°; C6-O7-C8-C9 168° | 7.92 |

C=CC/C=C/CO[C@@H](C=C)S(C)(=O)=O:

| conformer | shape | energy above the lowest (kJ/mol) |
| --- | --- | --- |
| 1 | C1-C2-C3-C4 117°; C2-C3-C4-C5 115°; C4-C5-C6-O7 116°; C5-C6-O7-C8 -69°; C6-O7-C8-C9 145° | 0.00 |
| 2 | C1-C2-C3-C4 -117°; C2-C3-C4-C5 -118°; C4-C5-C6-O7 -120°; C5-C6-O7-C8 -175°; C6-O7-C8-C9 149° | 4.38 |
| 3 | C1-C2-C3-C4 -12°; C2-C3-C4-C5 116°; C4-C5-C6-O7 116°; C5-C6-O7-C8 173°; C6-O7-C8-C9 146° | 5.52 |
| 4 | C1-C2-C3-C4 -4°; C2-C3-C4-C5 118°; C4-C5-C6-O7 118°; C5-C6-O7-C8 -58°; C6-O7-C8-C9 154° | 6.23 |
| 5 | C1-C2-C3-C4 116°; C2-C3-C4-C5 116°; C4-C5-C6-O7 -118°; C5-C6-O7-C8 -80°; C6-O7-C8-C9 144° | 8.34 |

C=CC/C=C\CO[C@@H](C=C)S(C)(=O)=O:

| conformer | shape | energy above the lowest (kJ/mol) |
| --- | --- | --- |
| 1 | C1-C2-C3-C4 -123°; C2-C3-C4-C5 81°; C4-C5-C6-O7 119°; C5-C6-O7-C8 -64°; C6-O7-C8-C9 152° | 0.00 |
| 2 | C1-C2-C3-C4 -117°; C2-C3-C4-C5 -107°; C4-C5-C6-O7 -110°; C5-C6-O7-C8 173°; C6-O7-C8-C9 148° | 5.15 |
| 3 | C1-C2-C3-C4 12°; C2-C3-C4-C5 -86°; C4-C5-C6-O7 117°; C5-C6-O7-C8 175°; C6-O7-C8-C9 146° | 8.10 |
| 4 | C1-C2-C3-C4 -124°; C2-C3-C4-C5 104°; C4-C5-C6-O7 89°; C5-C6-O7-C8 177°; C6-O7-C8-C9 145° | 10.73 |
| 5 | C1-C2-C3-C4 117°; C2-C3-C4-C5 119°; C4-C5-C6-O7 -122°; C5-C6-O7-C8 67°; C6-O7-C8-C9 100° | 11.14 |

C=CC/C=C\CO[C@@H](C=C)[N+](=O)[O-]:

| conformer | shape | energy above the lowest (kJ/mol) |
| --- | --- | --- |
| 1 | C1-C2-C3-C4 4°; C2-C3-C4-C5 -116°; C4-C5-C6-O7 102°; C5-C6-O7-C8 -75°; C6-O7-C8-C9 170° | 0.00 |
| 2 | C1-C2-C3-C4 116°; C2-C3-C4-C5 114°; C4-C5-C6-O7 111°; C5-C6-O7-C8 -66°; C6-O7-C8-C9 169° | 0.97 |
| 3 | C1-C2-C3-C4 -8°; C2-C3-C4-C5 111°; C4-C5-C6-O7 -120°; C5-C6-O7-C8 60°; C6-O7-C8-C9 150° | 2.24 |
| 4 | C1-C2-C3-C4 9°; C2-C3-C4-C5 -94°; C4-C5-C6-O7 -103°; C5-C6-O7-C8 -179°; C6-O7-C8-C9 167° | 2.87 |
| 5 | C1-C2-C3-C4 115°; C2-C3-C4-C5 109°; C4-C5-C6-O7 -62°; C5-C6-O7-C8 -61°; C6-O7-C8-C9 168° | 3.94 |